Calculated positions (bohr), a relaxed molecule. Atoms in the order of the SMILES, hydrogens last

C1: at (-3.496, 0.127, -1.862)
C2: at (-1.252, -0.624, -0.968)
C3: at (-0.864, -3.280, -0.023)
Si4: at (1.449, 1.636, -0.856)
C5: at (2.611, 2.049, 2.448)
H6: at (-5.099, -1.152, -1.939)
H7: at (-3.802, 2.028, -2.549)
H8: at (0.644, -4.224, -1.068)
H9: at (-2.582, -4.400, -0.210)
H10: at (-0.307, -3.286, 1.963)
H11: at (3.544, 0.654, -2.432)
H12: at (0.597, 4.077, -1.913)
H13: at (3.257, 0.254, 3.228)
H14: at (4.188, 3.370, 2.518)
H15: at (1.112, 2.771, 3.663)

SMILES: C=C(C)[SiH2]C